Geometry and vibrations, calculated (isolated molecules, Å, at the energy minimum):

C[Si](C)(CNC(=O)C1CCCCCC1)c1ncncn1, C14H24N4OSi:

Frequencies (harmonic, cm-1): 9, 21, 30, 38, 50, 71, 85, 109, 132, 139, 148, 152, 163, 180, 194, 210, 218, 235, 259, 287, 316, 322, 327, 369, 379, 398, 446, 480, 488, 526, 607, 638, 670, 699, 704, 719, 732, 742, 753, 761, 767, 806, 821, 835, 844, 850, 872, 876, 903, 911, 974, 975, 995, 1006, 1021, 1035, 1044, 1059, 1064, 1090, 1116, 1137, 1164, 1177, 1196, 1218, 1228, 1238, 1240, 1249, 1254, 1278, 1283, 1290, 1294, 1305, 1313, 1346, 1356, 1376, 1380, 1394, 1398, 1401, 1417, 1424, 1442, 1443, 1454, 1459, 1464, 1471, 1488, 1491, 1493, 1497, 1502, 1513, 1550, 1555, 1601, 1730, 3011, 3013, 3015, 3017, 3021, 3031, 3034, 3035, 3041, 3044, 3059, 3062, 3067, 3071, 3078, 3091, 3103, 3117, 3121, 3124, 3125, 3182, 3187, 3595
Zero-point energy: 235.1 kcal/mol
Entropy at 298.15 K (vibrations below 60 cm^-1 counted as 60): 646.3 J/(mol K)
Rotational constants (GHz): 0.478, 0.181, 0.149

44
C[Si](C)(CNC(=O)C1CCCCCC1)c1ncncn1
N -4.843 -0.068 -0.443
H 3.593 -1.034 -0.378
H 3.631 -3.362 -1.768
H -2.777 3.830 2.694
C -0.354 1.655 2.193
C -0.446 3.106 -0.518
C -2.822 1.491 0.430
H 0.542 2.221 2.449
H 0.012 -0.591 -1.274
H -1.439 4.836 2.134
C 2.787 -3.622 -1.123
C 1.101 -0.686 -1.243
C 1.551 -1.716 -2.282
N -3.829 2.068 -0.250
C -4.795 1.247 -0.653
H -3.789 -1.607 0.430
H 1.510 0.289 -1.520
H 0.636 -3.357 -1.194
H 2.572 -1.491 -2.598
H 2.791 -4.710 -1.036
C 1.507 -3.178 -1.831
H 0.055 2.235 -0.941
H -2.872 4.622 1.121
H -0.885 1.439 3.122
H -1.101 3.533 -1.278
H 0.323 3.838 -0.270
C 3.021 -3.029 0.263
H 3.322 -1.196 1.334
Si -1.415 2.646 1.000
H 2.292 -3.453 0.961
N 0.087 0.408 1.584
N -2.773 0.170 0.691
H -0.635 -0.251 1.337
C 1.511 -0.986 0.208
H 1.375 -3.809 -2.711
C -2.199 4.121 1.817
O 2.167 1.156 1.090
H 0.928 -1.585 -3.168
C -3.801 -0.543 0.234
H 0.833 -1.746 0.608
H -5.619 1.686 -1.201
C 1.308 0.290 1.006
H 4.002 -3.357 0.614
C 2.942 -1.507 0.360

C[Si](C)(CNC(=O)[C@H]1CCSC1)c1ccncn1, C12H19N3OSSi:

Frequencies (harmonic, cm-1): 10, 22, 27, 38, 43, 81, 89, 113, 132, 138, 150, 161, 178, 186, 197, 226, 254, 268, 303, 336, 352, 375, 408, 492, 496, 525, 635, 644, 672, 676, 699, 702, 717, 719, 737, 763, 778, 788, 802, 820, 844, 855, 868, 881, 906, 909, 984, 987, 1005, 1007, 1022, 1031, 1071, 1087, 1101, 1111, 1163, 1178, 1187, 1205, 1229, 1237, 1241, 1262, 1280, 1290, 1295, 1304, 1309, 1326, 1344, 1406, 1417, 1451, 1457, 1459, 1468, 1471, 1486, 1488, 1496, 1509, 1560, 1572, 1616, 1728, 3030, 3031, 3036, 3042, 3057, 3065, 3066, 3101, 3111, 3112, 3116, 3118, 3119, 3125, 3128, 3173, 3184, 3198, 3561
Zero-point energy: 189.0 kcal/mol
Entropy at 298.15 K (vibrations below 60 cm^-1 counted as 60): 616.0 J/(mol K)
Rotational constants (GHz): 0.561, 0.180, 0.153

37
C[Si](C)(CNC(=O)[C@H]1CCSC1)c1ccncn1
N 4.220 -0.384 -1.978
C 0.146 -1.161 1.533
C 3.991 0.180 0.327
C 2.342 0.145 3.281
H 1.238 2.697 1.526
H -4.441 -0.645 -0.446
H 0.065 1.913 0.467
C -1.873 -0.585 0.274
H 3.092 0.934 3.349
H -1.764 -0.675 -1.879
C -3.818 -0.938 -1.291
H 2.847 -0.814 3.399
O -2.529 -0.395 1.288
C 2.614 -0.009 0.236
H 4.456 0.471 1.258
N -0.599 -1.043 0.286
H -0.239 1.992 2.201
C 0.540 1.864 1.448
H 1.659 0.270 4.122
H -1.736 1.713 -1.561
H -3.980 -0.909 -3.456
N 2.068 -0.385 -0.945
H -0.580 -1.093 2.344
H -0.052 -0.982 -0.560
Si 1.402 0.231 1.674
H -5.464 -0.421 -2.625
H 2.448 -0.846 -2.912
S -3.845 1.365 -2.668
H -3.766 -2.026 -1.317
C -2.443 -0.307 -1.105
C 2.897 -0.548 -1.974
H -3.070 1.627 -0.388
H 5.831 0.112 -0.799
C 4.757 -0.020 -0.814
C -4.378 -0.379 -2.592
H 0.619 -2.143 1.594
C -2.656 1.195 -1.298

C[Si](C)(CNC(=O)[C@H]1NCC[C@H]2CCCC[C@H]21)[C@H]1C[C@H](S)CCN1, C18H35N3OSSi:

Frequencies (harmonic, cm-1): 20, 26, 33, 42, 57, 83, 87, 109, 112, 145, 147, 157, 166, 171, 172, 179, 188, 203, 231, 243, 264, 266, 284, 297, 310, 319, 337, 350, 355, 373, 379, 388, 443, 461, 471, 493, 506, 540, 577, 600, 622, 636, 641, 654, 672, 691, 694, 727, 754, 768, 774, 805, 815, 820, 829, 838, 846, 860, 864, 871, 894, 902, 907, 928, 929, 940, 948, 958, 964, 1001, 1020, 1027, 1040, 1056, 1059, 1066, 1074, 1098, 1114, 1115, 1122, 1127, 1128, 1162, 1173, 1188, 1189, 1210, 1218, 1232, 1242, 1247, 1264, 1271, 1275, 1284, 1286, 1288, 1292, 1304, 1318, 1321, 1322, 1333, 1342, 1353, 1355, 1360, 1367, 1371, 1376, 1384, 1386, 1390, 1396, 1408, 1411, 1420, 1445, 1461, 1462, 1466, 1470, 1475, 1482, 1483, 1488, 1489, 1495, 1499, 1501, 1509, 1511, 1515, 1565, 1716, 2690, 2932, 2955, 2990, 2994, 3007, 3016, 3017, 3022, 3023, 3026, 3028, 3028, 3033, 3036, 3038, 3040, 3057, 3062, 3072, 3075, 3077, 3078, 3082, 3084, 3088, 3092, 3097, 3102, 3108, 3109, 3112, 3438, 3469, 3577
Zero-point energy: 328.2 kcal/mol
Entropy at 298.15 K (vibrations below 60 cm^-1 counted as 60): 712.7 J/(mol K)
Rotational constants (GHz): 0.333, 0.121, 0.108

59
C[Si](C)(CNC(=O)[C@H]1NCC[C@H]2CCCC[C@H]21)[C@H]1C[C@H](S)CCN1
H -0.049 1.696 -0.573
H 2.611 2.393 3.894
C 0.584 -0.890 -2.586
H -0.527 0.511 4.836
C 0.343 -0.594 -5.518
H 1.062 -0.139 2.317
H 1.220 0.273 4.758
H 1.187 3.014 4.729
H -2.077 -1.499 4.256
H -0.810 4.211 2.085
H -2.345 -1.816 -1.343
C 0.246 0.389 2.823
C -1.841 -1.012 -3.265
C -1.222 -1.948 3.739
H 1.665 1.090 -5.217
H 0.103 1.094 -3.295
C 1.517 2.232 0.796
C -0.472 -1.683 -3.372
H -1.778 0.459 2.561
H 1.648 -2.070 2.731
H 0.040 -1.689 -0.683
H -0.822 -2.413 -5.370
H -0.042 -1.757 5.527
N -1.216 -0.030 -1.120
C -1.226 -1.478 2.290
H -1.471 0.068 -0.139
H -2.590 -1.628 -3.769
C 0.087 -0.692 -1.146
C 1.092 0.083 -0.308
C 0.052 -1.519 4.466
H 0.696 -0.804 -6.529
H -2.177 -1.728 1.815
Si 0.603 2.210 2.451
C -1.002 3.159 2.306
H -0.540 0.043 -5.622
C 1.693 2.968 3.764
H -1.629 2.759 1.508
C -2.229 -0.825 -1.809
H -3.186 -0.307 -1.728
N -0.996 -0.037 2.143
N 0.835 1.400 -0.187
H 2.517 1.816 0.931
O 2.057 -0.475 0.205
C 1.412 0.149 -4.725
H 1.637 3.241 0.396
H -1.574 3.120 3.235
C -0.031 -1.898 -4.820
H -0.442 -1.992 1.729
H 0.841 -2.558 -4.825
H -0.562 -2.666 -2.895
S 1.512 -2.505 3.990
H 1.489 -1.502 -2.518
H -1.836 -0.039 -3.757
H 1.975 3.986 3.488
H -1.337 -3.031 3.788
H 2.325 -0.453 -4.705
H 1.753 0.913 -2.738
C 0.958 0.414 -3.293
C 0.273 -0.013 4.299